## Enthalpies of isomers (computed, gas phase, 298.15 K)

### C7H11Br (±0.016 eV)

| isomer | ΔH relative to the lowest isomer listed (eV) |
| --- | --- |
| CC(C)C=C=CCBr | 0.164 |
| CC#CC[C@H](Br)CC | 0.041 |
| CC/C=C(\Br)C1CC1 | 0.000 |

### C15H14N4O3S (±0.014 eV)

| isomer | ΔH relative to the lowest isomer listed (eV) |
| --- | --- |
| N#CC[C@H]1CSO[C@@]1(O)NC(=O)c1ncc2c(c1C#N)CCC2 | 0.006 |
| N#CC[C@H]1CSO[C@]1(O)NC(=O)c1ncc2c(c1C#N)CCC2 | 0.000 |

### C14H27NO4S3 (±0.014 eV)

| isomer | ΔH relative to the lowest isomer listed (eV) |
| --- | --- |
| C[C@](CN)(CCS(C)(=O)=O)[C@]12CSCC[C@H]1C[C@@H]2S(C)(=O)=O | 0.178 |
| C[C@](CN)(CCS(C)(=O)=O)[C@]12CSCC[C@@H]1C[C@H]2S(C)(=O)=O | 0.685 |
| C[C@](CN)(CCS(C)(=O)=O)[C@]12CSCC[C@@H]1C[C@@H]2S(C)(=O)=O | 0.947 |
| C[C@](CN)(CCS(C)(=O)=O)[C@]12CSCC[C@H]1C[C@H]2S(C)(=O)=O | 0.000 |

### C14H18N6S (±0.013 eV)

| isomer | ΔH relative to the lowest isomer listed (eV) |
| --- | --- |
| CN(c1ncns1)C1(/N=C\c2cncnc2)CCCCC1 | 0.357 |
| CN(c1ncns1)C1(/N=C/c2cncnc2)CCCCC1 | 0.000 |

### C15H20FN3O3 (±0.014 eV)

| isomer | ΔH relative to the lowest isomer listed (eV) |
| --- | --- |
| COc1cc(F)c2c(c1NC(=O)N[C@H]1CCCN1)OC[C@H]2C | 0.000 |
| COc1cc(F)c2c(c1NC(=O)N[C@H]1CCCN1)OC[C@@H]2C | 0.075 |

### C4H12O2P2S (±0.018 eV)

| isomer | ΔH relative to the lowest isomer listed (eV) |
| --- | --- |
| CP(C)C[P@H]S(C)(=O)=O | 0.163 |
| CP(C)[P@H]CS(C)(=O)=O | 0.000 |

### C11H12O3 (±0.03 eV)

| isomer | ΔH relative to the lowest isomer listed (eV) |
| --- | --- |
| CC(=O)C/C=C/[C@H](C=O)c1ccco1 | 1.648 |
| CC(=O)O[C@H](O)/C=C/c1ccccc1 | 0.000 |
| CC(=O)C[C@H](C=O)/C=C/c1ccco1 | 1.348 |
| CC(=O)O/C=C/[C@H](O)c1ccccc1 | 0.443 |
| O=C(O)[C@H](O)/C=C/Cc1ccccc1 | 0.088 |
| CC(=O)[C@H](O)/C=C\Oc1ccccc1 | 1.015 |

### C8H7F3 (±0.009 eV)

| isomer | ΔH relative to the lowest isomer listed (eV) |
| --- | --- |
| CC#C/C=C/C=C/C(F)(F)F | 0.010 |
| CC#C/C=C\C=C\C(F)(F)F | 0.000 |
| CC#C/C=C/C=C\C(F)(F)F | 0.130 |
| CC#C/C=C\C=C/C(F)(F)F | 0.121 |